## Calculated torsional energies (isolated molecules, the rest relaxed at each angle, atoms numbered as in the SMILES, hydrogens last, ±0.1 kcal/mol)

### Fc1ccc(C2=C[C@@H](c3cccs3)C2)cc1

C7-C8-C9-C10 angle (degrees): relative energy (kcal/mol)
- 0: 0.5
- 15: 0.3
- 30: 0.5
- 45: 0.8
- 60: 1.1
- 75: 1.4
- 90: 1.6
- 105: 1.6
- 120: 1.5
- 135: 1.5
- 150: 1.6
- 165: 1.4
- 180: 0.8
- 195: 0.2
- 210: 0.0
- 225: 0.1
- 240: 0.5
- 255: 1.0
- 270: 1.4
- 285: 1.8
- 300: 1.9
- 315: 1.7
- 330: 1.3
- 345: 0.8

### C/C=C/c1cccc(-c2cccs2)c1

- 0: 0.3
- 15: 0.1
- 30: 0.0
- 45: 0.4
- 60: 1.2
- 75: 2.0
- 90: 2.4
- 105: 2.0
- 120: 1.2
- 135: 0.4
- 150: 0.1
- 165: 0.2
- 180: 0.5
- 195: 0.2
- 210: 0.1
- 225: 0.4
- 240: 1.2
- 255: 2.0
- 270: 2.4
- 285: 2.0
- 300: 1.2
- 315: 0.4
- 330: 0.0
- 345: 0.1

### C[C@@H](S)Br

C1-C2-S3-H9 angle (degrees): relative energy (kcal/mol)
- 0: 1.8
- 15: 1.3
- 30: 0.6
- 45: 0.2
- 60: 0.1
- 75: 0.6
- 90: 1.4
- 105: 2.3
- 120: 2.6
- 135: 2.2
- 150: 1.3
- 165: 0.4
- 180: 0.0
- 195: 0.1
- 210: 0.8
- 225: 1.6
- 240: 2.2
- 255: 2.4
- 270: 2.0
- 285: 1.5
- 300: 1.3
- 315: 1.4
- 330: 1.7
- 345: 2.0

### C=C/C=C/CBr

C3-C4-C5-Br6 angle (degrees): relative energy (kcal/mol)
- 0: 1.4
- 15: 1.6
- 30: 2.1
- 45: 2.5
- 60: 2.5
- 75: 1.7
- 90: 0.7
- 105: 0.1
- 120: 0.0
- 135: 0.6
- 150: 1.6
- 165: 2.8
- 180: 3.4
- 195: 2.8
- 210: 1.6
- 225: 0.6
- 240: 0.0
- 255: 0.1
- 270: 0.7
- 285: 1.7
- 300: 2.5
- 315: 2.5
- 330: 2.1
- 345: 1.6

### C[C@@H]1CC[C@@H](N)C1

C4-C5-N6-H17 angle (degrees): relative energy (kcal/mol)
- 0: 2.1
- 15: 1.6
- 30: 0.8
- 45: 0.2
- 60: 0.0
- 75: 0.4
- 90: 1.3
- 105: 2.1
- 120: 2.5
- 135: 2.1
- 150: 1.3
- 165: 0.5
- 180: 0.2
- 195: 0.4
- 210: 1.0
- 225: 1.6
- 240: 1.8
- 255: 1.3
- 270: 0.6
- 285: 0.1
- 300: 0.0
- 315: 0.5
- 330: 1.2
- 345: 1.8